Bond dissociation enthalpies of CCCC(=O)OCF (calculated, gas phase, 298.15 K, machine-learned potential, ±1.9 kJ/mol)

{"bond": "C-C", "radicals_formed": "ethyl radical, [CH2]C + [CH2]C(=O)OCF", "bond_dissociation_enthalpy_kj_per_mol": 359}
{"bond": "C-C", "radicals_formed": "methyl radical, [CH3] + [CH2]CC(=O)OCF", "bond_dissociation_enthalpy_kj_per_mol": 376}
{"bond": "C-O", "radicals_formed": "CCCC([O])=O + [CH2]F", "bond_dissociation_enthalpy_kj_per_mol": 393}
{"bond": "C-H", "radicals_formed": "CC[CH]C(=O)OCF + hydrogen atom, [H]", "bond_dissociation_enthalpy_kj_per_mol": 393}
{"bond": "C-C", "radicals_formed": "[CH2]CC + O=[C]OCF", "bond_dissociation_enthalpy_kj_per_mol": 394}
{"bond": "C-O", "radicals_formed": "CCC[C]=O + [O]CF", "bond_dissociation_enthalpy_kj_per_mol": 397}
{"bond": "C-H", "radicals_formed": "C[CH]CC(=O)OCF + hydrogen atom, [H]", "bond_dissociation_enthalpy_kj_per_mol": 415}
{"bond": "C-H", "radicals_formed": "CCCC(=O)O[CH]F + hydrogen atom, [H]", "bond_dissociation_enthalpy_kj_per_mol": 425}
{"bond": "C-H", "radicals_formed": "[CH2]CCC(=O)OCF + hydrogen atom, [H]", "bond_dissociation_enthalpy_kj_per_mol": 426}
{"bond": "C-F", "radicals_formed": "[CH2]OC(=O)CCC + fluorine atom, [F]", "bond_dissociation_enthalpy_kj_per_mol": 481}